Proton affinities, calculated (gas phase, 298.15 K, ±0.5 kcal/mol)

O=C1OCC(Br)C1c1ccco1

ion formed: atom, proton affinity (kcal/mol)
[OH+]=C1OCC(Br)C1c1ccco1: O, 199.2

O=C1OCC(C(F)(F)F)C1Oc1ccccc1

[OH+]=C1OCC(C(F)(F)F)C1Oc1ccccc1: O, 196.0
O=C1OCC(C(F)(F)F)C1[OH+]c1ccccc1: O, 185.5

O=C1OCC(C(F)F)C1C(F)F

[OH+]=C1OCC(C(F)F)C1C(F)F: O, 191.6
O=C1[OH+]CC(C(F)F)C1C(F)F: O, 171.7

O=C1OCC(C2CO2)C1CF

[OH+]=C1OCC(C2CO2)C1CF: O, 201.2
O=C1OCC(C2C[OH+]2)C1CF: O, 190.5
O=C1[OH+]CC(C2CO2)C1CF: O, 180.7